**Electron affinities of radicals, computed (isolated molecules, 298.15 K, ±0.02 eV)**

| radical | anion | electron affinity (eV) |
| --- | --- | --- |
| [O]P(=O)(O)C=CBr | O=P([O-])(O)C=CBr | 4.594 |
| [O]S(=O)(=O)OC=CCl | O=S(=O)([O-])OC=CCl | 5.289 |
| [O]S(=O)(=O)OC=CF | O=S(=O)([O-])OC=CF | 5.202 |
| [O]B(O)C=C[N+](=O)[O-] | O=[N+]([O-])C=CB([O-])O | 3.864 |
| [O]CC=C[N+](=O)[O-] | O=[N+]([O-])C=CC[O-] | 2.764 |